# Vibrations of CC(=O)OC[C@@H](C#N)c1ccc(Cl)cc1, C11H10ClNO2, computed (isolated molecules, harmonic)

Frequencies (harmonic, cm-1): 26, 35, 49, 65, 84, 91, 125, 161, 171, 258, 286, 316, 351, 362, 390, 415, 466, 521, 530, 570, 610, 640, 663, 721, 735, 822, 840, 846, 871, 893, 968, 987, 1010, 1036, 1067, 1075, 1086, 1103, 1122, 1128, 1202, 1219, 1264, 1280, 1299, 1316, 1337, 1372, 1403, 1421, 1444, 1480, 1487, 1490, 1532, 1623, 1648, 1798, 2296, 3067, 3082, 3090, 3144, 3155, 3177, 3185, 3187, 3215, 3216
Zero-point energy: 118.5 kcal/mol
Entropy at 298.15 K (vibrations below 60 cm^-1 counted as 60): 514.6 J/(mol K)
Rotational constants (GHz): 1.317, 0.226, 0.202